Proton affinities of C=CCN1C=CCC1 (computed, gas phase, 298.15 K, ±0.02 eV)

ion formed: atom; proton affinity (eV)
C=CC[NH+]1C=CCC1: N; 9.762